Reaction thermochemistry (computed, gas phase, 298.15 K, ±0.02 eV)

reaction: heat of reaction (eV), ΔG (eV), log10 K
- O=NOC=CCc1ccccc1 + Br -> O=NOC(Br)CCc1ccccc1: -0.761, -0.269, 4.5
- O=P(O)(O)C=CBr + Br -> O=P(O)(O)C(Br)CBr: -0.620, -0.138, 2.3
- O=S(=O)(O)OC=CCl + O -> O=S(=O)(O)O + OC=CCl: -0.189, -0.223, 3.8